**Computed proton affinities of CCC(CCl)=NC (isolated molecules, 298.15 K, from a machine-learned potential, ±1.8 kJ/mol)**

ion formed	atom	proton affinity (kJ/mol)
CCC(CCl)=[NH+]C	N	946.1